Heats of reaction (calculated, isolated molecules, 298.15 K, machine-learned potential, ±0.8 kcal/mol):

reaction	reaction enthalpy (kcal/mol)	Gibbs energy of reaction (kcal/mol)	log10 K
CS(=O)C(O)(O)COC(F)(F)F + ClCl ⇌ O=S(CCl)C(O)(O)COC(F)(F)F + Cl	-23.1	-22.1	16.2
CS(=O)C(O)(O)COC(F)(F)F ⇌ CS(=O)C(O)=COC(F)(F)F + O	18.2	6.6	-4.8
CS(=O)C(O)(O)COC(F)(F)F + ClCl ⇌ CS(=O)C(O)(O)C(Cl)OC(F)(F)F + Cl	-26.2	-25.5	18.7
CS(=O)C(O)(O)COC(F)(F)F + C ⇌ COC(F)(F)F + CS(=O)C(C)(O)O	1.1	-1.8	1.3
CS(=O)C(O)(O)COC(F)(F)F + C ⇌ CCOC(F)(F)F + CS(=O)C(O)O	4.4	1.1	-0.8
COC1(O)Cc2c(OC(F)(F)F)cnc(C)c2C1CCO + ClCl ⇌ COC1(O)Cc2c(OC(F)(F)F)c(Cl)nc(C)c2C1CCO + Cl	-28.4	-28.9	21.2
COC1(O)Cc2c(OC(F)(F)F)cnc(C)c2C1CCO + O[N+](=O)[O-] ⇌ COC1(O)Cc2c(OC(F)(F)F)c([N+](=O)[O-])nc(C)c2C1CCO + O	-20.5	-19.7	14.5
COC1(O)Cc2c(OC(F)(F)F)cnc(C)c2C1CCO ⇌ COC1=C(CCO)c2c(C)ncc(OC(F)(F)F)c2C1 + O	15.1	1.6	-1.2
COC1(O)Cc2c(OC(F)(F)F)cnc(C)c2C1CCO ⇌ COC1=Cc2c(OC(F)(F)F)cnc(C)c2C1CCO + O	11.3	-2.0	1.5
COC1(O)Cc2c(OC(F)(F)F)cnc(C)c2C1CCO ⇌ COC1(O)Cc2c(OC(F)(F)F)cnc(C)c2C1CC=O + [H][H]	16.7	7.0	-5.1
COC1(O)Cc2c(OC(F)(F)F)cnc(C)c2C1CCO + C ⇌ CCC1c2c(C)ncc(OC(F)(F)F)c2CC1(O)OC + CO	9.8	5.8	-4.2
COC1(O)Cc2c(OC(F)(F)F)cnc(C)c2C1CCO + ClCl ⇌ COC1(O)C(Cl)c2c(OC(F)(F)F)cnc(C)c2C1CCO + Cl	-23.8	-25.5	18.7
COC1(O)Cc2c(OC(F)(F)F)cnc(C)c2C1CCO + ClCl ⇌ COC1(O)Cc2c(OC(F)(F)F)cnc(C)c2C1C(Cl)CO + Cl	-26.4	-27.0	19.8
C=C(C#N)COC=C[Si](C)(C)C + BrBr ⇌ C=C(C#N)COC(Br)C(Br)[Si](C)(C)C	-26.2	-14.2	10.4
C=C(C#N)COC=C[Si](C)(C)C + Cl ⇌ C=C(C#N)COCC(Cl)[Si](C)(C)C	-9.0	1.7	-1.3
C=C(C#N)COC=C[Si](C)(C)C + BrBr ⇌ C[Si](C)(C)C=COCC(Br)(C#N)CBr	-20.9	-9.5	7.0
C=C(C#N)COC=C[Si](C)(C)C + Br ⇌ C=C(C#N)COC(Br)C[Si](C)(C)C	-16.9	-6.4	4.7
C=C(C#N)COC=C[Si](C)(C)C + O ⇌ C[Si](C)(C)C=COCC(C#N)CO	-8.6	2.5	-1.9
C=C(C#N)COC=C[Si](C)(C)C + Cl ⇌ CC(Cl)(C#N)COC=C[Si](C)(C)C	-12.2	-1.5	1.1
C=C(C#N)COC=C[Si](C)(C)C + C=CC=C ⇌ C[Si](C)(C)C=COCC1(C#N)CC=CCC1	-40.9	-26.0	19.0
C=C(C#N)COC=C[Si](C)(C)C + ClCl ⇌ C=C(C#N)C(Cl)OC=C[Si](C)(C)C + Cl	-29.2	-28.6	21.0